# Computed conformers (isolated molecules, atoms numbered as in the SMILES, hydrogens last, machine-learned potential, ±0.4 kJ/mol)

## O=C(O)CSc1nncs1

conformer,shape,ΔE (kJ/mol)
1,O1-C2-O3-H11 176°; O1-C2-C4-S5 -105°; C2-C4-S5-C6 -84°; C4-S5-C6-N7 15°; hydrogen bond O3-H···N7 1.83 Å,0.0
2,O1-C2-O3-H11 2°; O1-C2-C4-S5 -17°; C2-C4-S5-C6 -68°; C4-S5-C6-N7 -3°,5.3
3,O1-C2-O3-H11 0°; O1-C2-C4-S5 0°; C2-C4-S5-C6 180°; C4-S5-C6-N7 0°,7.4
4,O1-C2-O3-H11 2°; O1-C2-C4-S5 -162°; C2-C4-S5-C6 65°; C4-S5-C6-N7 0°,9.0

## Cc1ccc(-c2ccc(CN)cc2)cc1

conformer,shape,ΔE (kJ/mol)
1,C4-C5-C6-C7 -38°; C8-C9-C10-N11 -96°; C9-C10-N11-H25 57°,0.0
2,C4-C5-C6-C7 144°; C8-C9-C10-N11 49°; C9-C10-N11-H25 -179°,0.1

## COC(=O)COCOCc1ccc([N+](=O)[O-])cc1

conformer,shape,ΔE (kJ/mol)
1,C1-O2-C3-O4 1°; O2-C3-C5-O6 -34°; C3-C5-O6-C7 -83°; C5-O6-C7-O8 66°; O6-C7-O8-C9 73°,0.0
2,C1-O2-C3-O4 0°; O2-C3-C5-O6 -162°; C3-C5-O6-C7 89°; C5-O6-C7-O8 -64°; O6-C7-O8-C9 -72°,2.0
3,C1-O2-C3-O4 1°; O2-C3-C5-O6 -173°; C3-C5-O6-C7 -76°; C5-O6-C7-O8 -67°; O6-C7-O8-C9 -66°,3.3
4,C1-O2-C3-O4 -1°; O2-C3-C5-O6 172°; C3-C5-O6-C7 79°; C5-O6-C7-O8 69°; O6-C7-O8-C9 60°,3.4
5,C1-O2-C3-O4 0°; O2-C3-C5-O6 -176°; C3-C5-O6-C7 79°; C5-O6-C7-O8 -163°; O6-C7-O8-C9 74°,7.0

## CC(=O)CNCCc1ccccc1

conformer,shape,ΔE (kJ/mol)
1,C1-C2-C4-N5 167°; C2-C4-N5-C6 -73°; C4-N5-C6-C7 174°; N5-C6-C7-C8 180°; C6-C7-C8-C9 82°,0.0
2,C1-C2-C4-N5 163°; C2-C4-N5-C6 -60°; C4-N5-C6-C7 -67°; N5-C6-C7-C8 81°; C6-C7-C8-C9 -126°,0.7
3,C1-C2-C4-N5 -173°; C2-C4-N5-C6 -140°; C4-N5-C6-C7 84°; N5-C6-C7-C8 -60°; C6-C7-C8-C9 -80°; hydrogen bond N5-H···O3 2.17 Å,1.4
4,C1-C2-C4-N5 -163°; C2-C4-N5-C6 -157°; C4-N5-C6-C7 178°; N5-C6-C7-C8 179°; C6-C7-C8-C9 91°,1.7
5,C1-C2-C4-N5 170°; C2-C4-N5-C6 -92°; C4-N5-C6-C7 59°; N5-C6-C7-C8 178°; C6-C7-C8-C9 -88°,4.5

## FC(F)(F)OC=C=CCBr

conformer,shape,ΔE (kJ/mol)
1,F1-C2-O5-C6 -179°; C2-O5-C6-C7 -2°; C7-C8-C9-Br10 115°,0.0
2,F1-C2-O5-C6 -62°; C2-O5-C6-C7 3°; C7-C8-C9-Br10 118°,0.9
3,F1-C2-O5-C6 -60°; C2-O5-C6-C7 -169°; C7-C8-C9-Br10 -115°,0.9
4,F1-C2-O5-C6 -180°; C2-O5-C6-C7 179°; C7-C8-C9-Br10 118°,1.9

## carboxymethylcyclopentane, O=C(O)CC1CCCC1

conformer,shape,ΔE (kJ/mol)
1,O1-C2-O3-H10 -1°; O1-C2-C4-C5 -12°; C2-C4-C5-C6 -69°,0.0
2,O1-C2-O3-H10 0°; O1-C2-C4-C5 -110°; C2-C4-C5-C6 59°,2.2
3,O1-C2-O3-H10 0°; O1-C2-C4-C5 3°; C2-C4-C5-C6 -58°,3.3
4,O1-C2-O3-H10 0°; O1-C2-C4-C5 -76°; C2-C4-C5-C6 66°,6.2